Computed conformers (isolated molecules, atoms numbered as in the SMILES, hydrogens last, from a machine-learned potential, ±0.1 kcal/mol)

CCCC(=O)O[C@@H](C)CC(C)=O

| conformer | shape | ΔE (kcal/mol) |
| --- | --- | --- |
| 1 | C1-C2-C3-C4 70°; C2-C3-C4-O5 19°; C3-C4-O6-C7 -176°; C4-O6-C7-C8 159°; O6-C7-C9-C10 170° | 0.00 |
| 2 | C1-C2-C3-C4 179°; C2-C3-C4-O5 -10°; C3-C4-O6-C7 180°; C4-O6-C7-C8 160°; O6-C7-C9-C10 170° | 0.22 |
| 3 | C1-C2-C3-C4 -178°; C2-C3-C4-O5 102°; C3-C4-O6-C7 172°; C4-O6-C7-C8 88°; O6-C7-C9-C10 65° | 0.55 |
| 4 | C1-C2-C3-C4 -62°; C2-C3-C4-O5 124°; C3-C4-O6-C7 -179°; C4-O6-C7-C8 88°; O6-C7-C9-C10 58° | 0.65 |
| 5 | C1-C2-C3-C4 -180°; C2-C3-C4-O5 2°; C3-C4-O6-C7 -179°; C4-O6-C7-C8 81°; O6-C7-C9-C10 168° | 0.71 |

CCCC(=O)O[C@@H](C)CC(N)=O

| conformer | shape | ΔE (kcal/mol) |
| --- | --- | --- |
| 1 | C1-C2-C3-C4 -69°; C2-C3-C4-O5 -20°; C3-C4-O6-C7 179°; C4-O6-C7-C8 164°; O6-C7-C9-C10 145°; hydrogen bond N11-H···O5 2.20 Å | 0.00 |
| 2 | C1-C2-C3-C4 -67°; C2-C3-C4-O5 -35°; C3-C4-O6-C7 179°; C4-O6-C7-C8 163°; O6-C7-C9-C10 145°; hydrogen bond N11-H···O5 2.20 Å | 0.05 |
| 3 | C1-C2-C3-C4 -179°; C2-C3-C4-O5 0°; C3-C4-O6-C7 -178°; C4-O6-C7-C8 163°; O6-C7-C9-C10 144°; hydrogen bond N11-H···O5 2.19 Å | 0.14 |
| 4 | C1-C2-C3-C4 69°; C2-C3-C4-O5 18°; C3-C4-O6-C7 -176°; C4-O6-C7-C8 81°; O6-C7-C9-C10 -71° | 1.11 |
| 5 | C1-C2-C3-C4 69°; C2-C3-C4-O5 22°; C3-C4-O6-C7 -177°; C4-O6-C7-C8 152°; O6-C7-C9-C10 -70° | 1.40 |

CCCC(=O)O[C@@H](C)CP(C)C

| conformer | shape | ΔE (kcal/mol) |
| --- | --- | --- |
| 1 | C1-C2-C3-C4 69°; C2-C3-C4-O5 21°; C3-C4-O6-C7 -178°; C4-O6-C7-C8 157°; O6-C7-C9-P10 168° | 0.00 |
| 2 | C1-C2-C3-C4 68°; C2-C3-C4-O5 20°; C3-C4-O6-C7 -177°; C4-O6-C7-C8 157°; O6-C7-C9-P10 -58° | 0.22 |
| 3 | C1-C2-C3-C4 -68°; C2-C3-C4-O5 -22°; C3-C4-O6-C7 177°; C4-O6-C7-C8 82°; O6-C7-C9-P10 60° | 0.25 |
| 4 | C1-C2-C3-C4 -60°; C2-C3-C4-O5 116°; C3-C4-O6-C7 176°; C4-O6-C7-C8 88°; O6-C7-C9-P10 63° | 0.60 |
| 5 | C1-C2-C3-C4 -68°; C2-C3-C4-O5 -21°; C3-C4-O6-C7 177°; C4-O6-C7-C8 158°; O6-C7-C9-P10 177° | 0.81 |

CCCC(=O)O[C@@H](C)Cc1ccccc1

| conformer | shape | ΔE (kcal/mol) |
| --- | --- | --- |
| 1 | C1-C2-C3-C4 68°; C2-C3-C4-O5 26°; C3-C4-O6-C7 176°; C4-O6-C7-C8 121°; O6-C7-C9-C10 59° | 0.00 |
| 2 | C1-C2-C3-C4 -69°; C2-C3-C4-O5 -20°; C3-C4-O6-C7 177°; C4-O6-C7-C8 157°; O6-C7-C9-C10 172° | 0.05 |
| 3 | C1-C2-C3-C4 68°; C2-C3-C4-O5 17°; C3-C4-O6-C7 179°; C4-O6-C7-C8 85°; O6-C7-C9-C10 62° | 0.34 |
| 4 | C1-C2-C3-C4 -60°; C2-C3-C4-O5 120°; C3-C4-O6-C7 179°; C4-O6-C7-C8 157°; O6-C7-C9-C10 172° | 0.39 |
| 5 | C1-C2-C3-C4 67°; C2-C3-C4-O5 24°; C3-C4-O6-C7 -177°; C4-O6-C7-C8 83°; O6-C7-C9-C10 176° | 0.68 |

CCC[C@@H](C)OC(=O)CCCl

| conformer | shape | ΔE (kcal/mol) |
| --- | --- | --- |
| 1 | C1-C2-C3-C4 -178°; C2-C3-C4-C5 177°; C3-C4-O6-C7 149°; C4-O6-C7-O8 1°; O6-C7-C9-C10 130° | 0.00 |
| 2 | C1-C2-C3-C4 -178°; C2-C3-C4-C5 177°; C3-C4-O6-C7 158°; C4-O6-C7-O8 -2°; O6-C7-C9-C10 -137° | 0.02 |
| 3 | C1-C2-C3-C4 -59°; C2-C3-C4-C5 -178°; C3-C4-O6-C7 153°; C4-O6-C7-O8 3°; O6-C7-C9-C10 44° | 0.09 |
| 4 | C1-C2-C3-C4 -61°; C2-C3-C4-C5 -178°; C3-C4-O6-C7 154°; C4-O6-C7-O8 -1°; O6-C7-C9-C10 179° | 0.22 |
| 5 | C1-C2-C3-C4 -59°; C2-C3-C4-C5 -178°; C3-C4-O6-C7 151°; C4-O6-C7-O8 0°; O6-C7-C9-C10 -152° | 0.30 |

CCC[C@@H](C)OC(=O)CCOC

| conformer | shape | ΔE (kcal/mol) |
| --- | --- | --- |
| 1 | C1-C2-C3-C4 -180°; C2-C3-C4-C5 176°; C3-C4-O6-C7 153°; C4-O6-C7-O8 0°; O6-C7-C9-C10 138° | 0.00 |
| 2 | C1-C2-C3-C4 175°; C2-C3-C4-C5 68°; C3-C4-O6-C7 81°; C4-O6-C7-O8 0°; O6-C7-C9-C10 141° | 0.53 |
| 3 | C1-C2-C3-C4 174°; C2-C3-C4-C5 67°; C3-C4-O6-C7 82°; C4-O6-C7-O8 1°; O6-C7-C9-C10 -149° | 0.63 |
| 4 | C1-C2-C3-C4 174°; C2-C3-C4-C5 65°; C3-C4-O6-C7 153°; C4-O6-C7-O8 0°; O6-C7-C9-C10 133° | 0.77 |
| 5 | C1-C2-C3-C4 59°; C2-C3-C4-C5 61°; C3-C4-O6-C7 156°; C4-O6-C7-O8 -1°; O6-C7-C9-C10 178° | 1.30 |